Heats of reaction (computed, isolated molecules, 298.15 K, from a machine-learned potential, ±0.6 kcal/mol)

reaction: type, heat of reaction (kcal/mol)
OC1CCCCCCC1 -> C1=CCCCCCC1 + O (water): loss of water, 8.4
OC1CCCCCCC1 + ClCl (chlorine) -> OC1(Cl)CCCCCCC1 + Cl (hydrogen chloride): chlorination of a saturated carbon, -35.8